# Computed enthalpies of homolysis (isolated molecules, 298.15 K, machine-learned potential, ±0.02 eV)

## COC(N)C(=O)NCS

{"bond": "C-S", "radicals_formed": "[CH2]NC(=O)C(N)OC + [SH]", "enthalpy_of_homolysis_ev": 2.964}
{"bond": "C-O", "radicals_formed": "C[O] + N[CH]C(=O)NCS", "enthalpy_of_homolysis_ev": 3.314}
{"bond": "C-N", "radicals_formed": "CO[CH]C(=O)NCS + [NH2]", "enthalpy_of_homolysis_ev": 3.479}
{"bond": "C-O", "radicals_formed": "[CH3] + NC([O])C(=O)NCS", "enthalpy_of_homolysis_ev": 3.618}
{"bond": "C-H", "radicals_formed": "CO[C](N)C(=O)NCS + [H]", "enthalpy_of_homolysis_ev": 3.634}
{"bond": "C-C", "radicals_formed": "CO[CH]N + O=[C]NCS", "enthalpy_of_homolysis_ev": 3.677}
{"bond": "S-H", "radicals_formed": "COC(N)C(=O)NC[S] + [H]", "enthalpy_of_homolysis_ev": 3.832}
{"bond": "C-H", "radicals_formed": "COC(N)C(=O)N[CH]S + [H]", "enthalpy_of_homolysis_ev": 3.976}
{"bond": "C-N", "radicals_formed": "COC(N)C([NH])=O + [CH2]S", "enthalpy_of_homolysis_ev": 4.042}
{"bond": "C-H", "radicals_formed": "[CH2]OC(N)C(=O)NCS + [H]", "enthalpy_of_homolysis_ev": 4.235}
{"bond": "C-N", "radicals_formed": "COC(N)[C]=O + [NH]CS", "enthalpy_of_homolysis_ev": 4.292}
{"bond": "N-H", "radicals_formed": "COC([NH])C(=O)NCS + [H]", "enthalpy_of_homolysis_ev": 4.360}
{"bond": "N-H", "radicals_formed": "COC(N)C(=O)[N]CS + [H]", "enthalpy_of_homolysis_ev": 4.765}

## COC(N)C(=O)NCS(C)(=O)=O

{"bond": "C-S", "radicals_formed": "[CH2]NC(=O)C(N)OC + C[S](=O)=O", "enthalpy_of_homolysis_ev": 2.831}
{"bond": "C-S", "radicals_formed": "COC(N)C(=O)NC[S](=O)=O + [CH3]", "enthalpy_of_homolysis_ev": 3.121}
{"bond": "C-O", "radicals_formed": "C[O] + CS(=O)(=O)CNC(=O)[CH]N", "enthalpy_of_homolysis_ev": 3.290}
{"bond": "C-N", "radicals_formed": "CO[CH]C(=O)NCS(C)(=O)=O + [NH2]", "enthalpy_of_homolysis_ev": 3.453}
{"bond": "C-H", "radicals_formed": "CO[C](N)C(=O)NCS(C)(=O)=O + [H]", "enthalpy_of_homolysis_ev": 3.597}
{"bond": "C-O", "radicals_formed": "[CH3] + CS(=O)(=O)CNC(=O)C(N)[O]", "enthalpy_of_homolysis_ev": 3.661}
{"bond": "C-C", "radicals_formed": "CO[CH]N + CS(=O)(=O)CN[C]=O", "enthalpy_of_homolysis_ev": 3.705}
{"bond": "C-H", "radicals_formed": "COC(N)C(=O)N[CH]S(C)(=O)=O + [H]", "enthalpy_of_homolysis_ev": 4.093}
{"bond": "C-H", "radicals_formed": "[CH2]OC(N)C(=O)NCS(C)(=O)=O + [H]", "enthalpy_of_homolysis_ev": 4.195}
{"bond": "C-N", "radicals_formed": "COC(N)[C]=O + CS(=O)(=O)C[NH]", "enthalpy_of_homolysis_ev": 4.351}
{"bond": "N-H", "radicals_formed": "COC([NH])C(=O)NCS(C)(=O)=O + [H]", "enthalpy_of_homolysis_ev": 4.372}
{"bond": "C-N", "radicals_formed": "COC(N)C([NH])=O + [CH2]S(C)(=O)=O", "enthalpy_of_homolysis_ev": 4.424}
{"bond": "C-H", "radicals_formed": "[CH2]S(=O)(=O)CNC(=O)C(N)OC + [H]", "enthalpy_of_homolysis_ev": 4.516}
{"bond": "N-H", "radicals_formed": "COC(N)C(=O)[N]CS(C)(=O)=O + [H]", "enthalpy_of_homolysis_ev": 4.853}

## COC(N)C(=O)NCSC

{"bond": "C-S", "radicals_formed": "[CH2]NC(=O)C(N)OC + C[S]", "enthalpy_of_homolysis_ev": 2.911}
{"bond": "C-O", "radicals_formed": "C[O] + CSCNC(=O)[CH]N", "enthalpy_of_homolysis_ev": 3.166}
{"bond": "C-S", "radicals_formed": "COC(N)C(=O)NC[S] + [CH3]", "enthalpy_of_homolysis_ev": 3.270}
{"bond": "C-N", "radicals_formed": "CO[CH]C(=O)NCSC + [NH2]", "enthalpy_of_homolysis_ev": 3.497}
{"bond": "C-O", "radicals_formed": "[CH3] + CSCNC(=O)C(N)[O]", "enthalpy_of_homolysis_ev": 3.606}
{"bond": "C-C", "radicals_formed": "CO[CH]N + CSCN[C]=O", "enthalpy_of_homolysis_ev": 3.644}
{"bond": "C-H", "radicals_formed": "CO[C](N)C(=O)NCSC + [H]", "enthalpy_of_homolysis_ev": 3.656}
{"bond": "C-N", "radicals_formed": "COC(N)C([NH])=O + [CH2]SC", "enthalpy_of_homolysis_ev": 3.999}
{"bond": "C-H", "radicals_formed": "COC(N)C(=O)N[CH]SC + [H]", "enthalpy_of_homolysis_ev": 4.013}
{"bond": "C-H", "radicals_formed": "[CH2]SCNC(=O)C(N)OC + [H]", "enthalpy_of_homolysis_ev": 4.114}
{"bond": "C-H", "radicals_formed": "[CH2]OC(N)C(=O)NCSC + [H]", "enthalpy_of_homolysis_ev": 4.223}
{"bond": "C-N", "radicals_formed": "COC(N)[C]=O + CSC[NH]", "enthalpy_of_homolysis_ev": 4.315}
{"bond": "N-H", "radicals_formed": "COC([NH])C(=O)NCSC + [H]", "enthalpy_of_homolysis_ev": 4.351}
{"bond": "N-H", "radicals_formed": "COC(N)C(=O)[N]CSC + [H]", "enthalpy_of_homolysis_ev": 4.753}

## COC(N)C(=O)NCc1ccncc1

{"bond": "C-O", "radicals_formed": "C[O] + N[CH]C(=O)NCc1ccncc1", "enthalpy_of_homolysis_ev": 3.184}
{"bond": "C-N", "radicals_formed": "CO[CH]C(=O)NCc1ccncc1 + [NH2]", "enthalpy_of_homolysis_ev": 3.508}
{"bond": "C-H", "radicals_formed": "COC(N)C(=O)N[CH]c1ccncc1 + [H]", "enthalpy_of_homolysis_ev": 3.552}
{"bond": "C-O", "radicals_formed": "[CH3] + NC([O])C(=O)NCc1ccncc1", "enthalpy_of_homolysis_ev": 3.605}
{"bond": "C-H", "radicals_formed": "CO[C](N)C(=O)NCc1ccncc1 + [H]", "enthalpy_of_homolysis_ev": 3.667}
{"bond": "C-C", "radicals_formed": "CO[CH]N + O=[C]NCc1ccncc1", "enthalpy_of_homolysis_ev": 3.677}
{"bond": "C-N", "radicals_formed": "COC(N)C([NH])=O + [CH2]c1ccncc1", "enthalpy_of_homolysis_ev": 3.790}
{"bond": "C-C", "radicals_formed": "[CH2]NC(=O)C(N)OC + [c]1ccncc1", "enthalpy_of_homolysis_ev": 4.143}
{"bond": "C-H", "radicals_formed": "[CH2]OC(N)C(=O)NCc1ccncc1 + [H]", "enthalpy_of_homolysis_ev": 4.242}
{"bond": "C-N", "radicals_formed": "COC(N)[C]=O + [NH]Cc1ccncc1", "enthalpy_of_homolysis_ev": 4.317}
{"bond": "N-H", "radicals_formed": "COC([NH])C(=O)NCc1ccncc1 + [H]", "enthalpy_of_homolysis_ev": 4.367}
{"bond": "C-H", "radicals_formed": "COC(N)C(=O)NCc1c[c]ncc1 + [H]", "enthalpy_of_homolysis_ev": 4.643}
{"bond": "N-H", "radicals_formed": "COC(N)C(=O)[N]Cc1ccncc1 + [H]", "enthalpy_of_homolysis_ev": 4.837}
{"bond": "C-H", "radicals_formed": "COC(N)C(=O)NCc1[c]cncc1 + [H]", "enthalpy_of_homolysis_ev": 4.900}